## Reaction enthalpies from bond strengths, calculated (gas phase, 298.15 K, bond dissociation enthalpies in kcal/mol, machine-learned potential, ±0.5 kcal/mol)

CC(CO)CCF + hydrogen bromide (Br) -> OCBr + CCCCF; broken C-C in CC(CO)CCF 85.6, Br-H in hydrogen bromide (Br) 87.2; formed C-Br in OCBr 68.7, C-H in CCCCF 98.9; ΔH 172.8 - 167.6 = 5.2 kcal/mol